Effects of one substituent, computed (gas phase, 298.15 K, from a machine-learned potential, ±0.6 kcal/mol):

**Bond dissociation enthalpy**

{"substituent": "2-thienyl", "molecule": "CN(C)C(F)Cc1cccs1", "product": "CN(C)[CH]F + [CH2]c1cccs1", "bond_dissociation_enthalpy_kcal_per_mol": 74.3}
{"substituent": "propynyl", "molecule": "CC#CCC(F)N(C)C", "product": "[CH2]C#CC + CN(C)[CH]F", "bond_dissociation_enthalpy_kcal_per_mol": 77.4}
{"substituent": "carboxy", "molecule": "CN(C)C(F)CC(=O)O", "product": "CN(C)[CH]F + [CH2]C(=O)O", "bond_dissociation_enthalpy_kcal_per_mol": 85.2}
{"substituent": "trifluoromethoxy", "molecule": "CN(C)C(F)COC(F)(F)F", "product": "CN(C)[CH]F + [CH2]OC(F)(F)F", "bond_dissociation_enthalpy_kcal_per_mol": 88.1}
{"substituent": "H", "molecule": "CC(F)N(C)C", "product": "[CH3] + CN(C)[CH]F", "bond_dissociation_enthalpy_kcal_per_mol": 90.1}
{"substituent": "carboxymethyl", "molecule": "CN(C)C(F)CCC(=O)O", "product": "CN(C)[CH]F + [CH2]CC(=O)O", "bond_dissociation_enthalpy_kcal_per_mol": 90.2}

{"substituent": "isopropyl", "molecule": "CC(C)c1ccc(C(C)(C)C)nn1", "product": "CC(C)c1[c]cc(C(C)(C)C)nn1 + [H]", "bond_dissociation_enthalpy_kcal_per_mol": 110.0}
{"substituent": "acetoxy", "molecule": "CC(=O)Oc1ccc(C(C)(C)C)nn1", "product": "CC(=O)Oc1[c]cc(C(C)(C)C)nn1 + [H]", "bond_dissociation_enthalpy_kcal_per_mol": 112.1}
{"substituent": "bromo", "molecule": "CC(C)(C)c1ccc(Br)nn1", "product": "CC(C)(C)c1c[c]c(Br)nn1 + [H]", "bond_dissociation_enthalpy_kcal_per_mol": 112.1}
{"substituent": "methoxy", "molecule": "COc1ccc(C(C)(C)C)nn1", "product": "COc1[c]cc(C(C)(C)C)nn1 + [H]", "bond_dissociation_enthalpy_kcal_per_mol": 112.3}
{"substituent": "fluoro", "molecule": "CC(C)(C)c1ccc(F)nn1", "product": "CC(C)(C)c1c[c]c(F)nn1 + [H]", "bond_dissociation_enthalpy_kcal_per_mol": 112.6}
{"substituent": "formyl", "molecule": "CC(C)(C)c1ccc(C=O)nn1", "product": "CC(C)(C)c1c[c]c(C=O)nn1 + [H]", "bond_dissociation_enthalpy_kcal_per_mol": 113.1}
{"substituent": "nitro", "molecule": "CC(C)(C)c1ccc([N+](=O)[O-])nn1", "product": "CC(C)(C)c1c[c]c([N+](=O)[O-])nn1 + [H]", "bond_dissociation_enthalpy_kcal_per_mol": 113.4}
{"substituent": "carboxy", "molecule": "CC(C)(C)c1ccc(C(=O)O)nn1", "product": "CC(C)(C)c1c[c]c(C(=O)O)nn1 + [H]", "bond_dissociation_enthalpy_kcal_per_mol": 114.1}

**Condensation of the acid with methylamine with CN**

{"substituent": "cyano", "molecule": "N#CN([SiH3])C(=O)O", "product": "CNC(=O)N([SiH3])C#N + O", "reaction_enthalpy_kcal_per_mol": -11.2}
{"substituent": "fluoro", "molecule": "O=C(O)N(F)[SiH3]", "product": "CNC(=O)N(F)[SiH3] + O", "reaction_enthalpy_kcal_per_mol": -10.3}
{"substituent": "nitro", "molecule": "O=C(O)N([SiH3])[N+](=O)[O-]", "product": "CNC(=O)N([SiH3])[N+](=O)[O-] + O", "reaction_enthalpy_kcal_per_mol": -10.1}
{"substituent": "4-methoxyphenyl", "molecule": "COc1ccc(N([SiH3])C(=O)O)cc1", "product": "CNC(=O)N([SiH3])c1ccc(OC)cc1 + O", "reaction_enthalpy_kcal_per_mol": -7.9}
{"substituent": "H", "molecule": "O=C(O)N[SiH3]", "product": "CNC(=O)N[SiH3] + O", "reaction_enthalpy_kcal_per_mol": -4.5}
{"substituent": "tert-butyl", "molecule": "CC(C)(C)N([SiH3])C(=O)O", "product": "CNC(=O)N([SiH3])C(C)(C)C + O", "reaction_enthalpy_kcal_per_mol": -2.8}